Calculated isomers of C3H8N2O (isolated molecules, 298.15 K, ±0.16 kcal/mol):

| isomer | enthalpy above the lowest of these (kcal/mol) |
| --- | --- |
| CO[C@H]1N[C@H]1N | 0.0 |
| CO[C@H]1N[C@@H]1N | 0.7 |